Bond strengths (calculated, gas phase, 298.15 K, machine-learned potential, ±2 kJ/mol)

**O=[N+]([O-])c1ccnc(CCl)n1**

bond: radicals formed | bond dissociation enthalpy (kJ/mol)
- C-H: O=[N+]([O-])c1[c]cnc(CCl)n1 + hydrogen atom, [H] | 490.3
- C-H: O=[N+]([O-])c1c[c]nc(CCl)n1 + hydrogen atom, [H] | 454.0
- C-C: O=[N+]([O-])c1ccn[c]n1 + [CH2]Cl | 415.8
- C-H: O=[N+]([O-])c1ccnc([CH]Cl)n1 + hydrogen atom, [H] | 366.4
- C-Cl: [CH2]c1nccc([N+](=O)[O-])n1 + chlorine atom, [Cl] | 298.6
- C-N: O=[N+][O-] + ClCc1n[c]ccn1 | 264.7

**Cc1cnc([N+](=O)[O-])nc1**

- C-H: Cc1[c]nc([N+](=O)[O-])nc1 + hydrogen atom, [H] | 450.6
- C-C: methyl radical, [CH3] + O=[N+]([O-])c1nc[c]cn1 | 449.1
- C-H: [CH2]c1cnc([N+](=O)[O-])nc1 + hydrogen atom, [H] | 377.3
- C-N: Cc1cn[c]nc1 + O=[N+][O-] | 268.6

**C=CC=[N+](C)[O-]**

- C-C: vinyl radical, [CH]=C + [CH]=[N+](C)[O-] | 510.4
- C-H: C=C[C]=[N+](C)[O-] + hydrogen atom, [H] | 474.1
- C-H: [CH]=CC=[N+](C)[O-] + hydrogen atom, [H] | 465.7
- C-H: C=[C]C=[N+](C)[O-] + hydrogen atom, [H] | 388.5
- C-H: [CH2][N+]([O-])=CC=C + hydrogen atom, [H] | 376.9

**O=C(O)N1CCCC1=O**

- O-H: [O]C(=O)N1CCCC1=O + hydrogen atom, [H] | 482.7
- C-O: O=[C]N1CCCC1=O + hydroxyl radical, [OH] | 477.0
- C-N: O=[C]O + O=C1CCC[N]1 | 448.0
- C-H: O=C(O)N1C[CH]CC1=O + hydrogen atom, [H] | 411.2
- C-H: O=C(O)N1[CH]CCC1=O + hydrogen atom, [H] | 401.1
- C-H: O=C(O)N1CC[CH]C1=O + hydrogen atom, [H] | 393.6

**CC(=O)OCC(C)CC(F)(F)F**

- C-F: CC(=O)OCC(C)C[C](F)F + fluorine atom, [F] | 531.3
- C-H: [CH2]C(COC(C)=O)CC(F)(F)F + hydrogen atom, [H] | 426.8
- C-H: CC(=O)OCC(C)[CH]C(F)(F)F + hydrogen atom, [H] | 424.2
- C-C: [CH2]C(C)COC(C)=O + F[C](F)F | 421.9
- C-O: acetyl radical, C[C]=O + CC(C[O])CC(F)(F)F | 418.1
- C-H: CC(=O)O[CH]C(C)CC(F)(F)F + hydrogen atom, [H] | 412.6
- C-H: [CH2]C(=O)OCC(C)CC(F)(F)F + hydrogen atom, [H] | 412.4
- C-H: C[C](COC(C)=O)CC(F)(F)F + hydrogen atom, [H] | 403.0
- C-C: methyl radical, [CH3] + CC(CO[C]=O)CC(F)(F)F | 396.6
- C-C: C[CH]COC(C)=O + [CH2]C(F)(F)F | 382.4
- C-C: CC(=O)OC[CH]CC(F)(F)F + methyl radical, [CH3] | 375.6
- C-O: CC([O])=O + [CH2]C(C)CC(F)(F)F | 375.4
- C-C: [CH2]OC(C)=O + C[CH]CC(F)(F)F | 367.2

**CC1CCCC(P(C)(C)=O)C1**

- C-H: [CH2]P(C)(=O)C1CCCC(C)C1 + hydrogen atom, [H] | 430.4
- C-H: [CH2]C1CCCC(P(C)(C)=O)C1 + hydrogen atom, [H] | 426.3
- C-H: CC1[CH]CCC(P(C)(C)=O)C1 + hydrogen atom, [H] | 416.6
- C-H: CC1[CH]C(P(C)(C)=O)CCC1 + hydrogen atom, [H] | 415.7
- C-H: CC1CC[CH]C(P(C)(C)=O)C1 + hydrogen atom, [H] | 414.9
- C-H: CC1C[CH]CC(P(C)(C)=O)C1 + hydrogen atom, [H] | 414.1
- C-H: C[C]1CCCC(P(C)(C)=O)C1 + hydrogen atom, [H] | 407.2
- C-H: CC1CCC[C](P(C)(C)=O)C1 + hydrogen atom, [H] | 397.9
- C-C: methyl radical, [CH3] + CP(C)(=O)C1C[CH]CCC1 | 374.2
- C-P: CC1CCCC([P](C)=O)C1 + methyl radical, [CH3] | 359.7
- C-P: CC1C[CH]CCC1 + C[P](C)=O | 349.4